Computed reaction enthalpies from bond strengths (gas phase, 298.15 K, bond dissociation enthalpies in kcal/mol, from a machine-learned potential, ±0.6 kcal/mol)

CCCCP(=O)(O)O + BrBr -> O=P(O)(O)CBr + CCCBr; broken C-C in CCCCP(=O)(O)O 89.6, Br-Br in BrBr 46.0; formed C-Br in O=P(O)(O)CBr 67.1, C-Br in CCCBr 71.4; ΔH 135.6 - 138.5 = -2.9 kcal/mol

CN(C)CCCCCc1ccccc1 + F -> FCCc1ccccc1 + CCCN(C)C; broken C-C in CN(C)CCCCCc1ccccc1 89.5, F-H in F 136.3; formed C-F in FCCc1ccccc1 113.5, C-H in CCCN(C)C 101.2; ΔH 225.8 - 214.7 = 11.1 kcal/mol